Calculated electron affinities of radicals (isolated molecules, 298.15 K, ±1.9 kJ/mol)

radical	anion	electron affinity (kJ/mol)
[NH]CC1CCO1	[NH-]CC1CCO1	89.6
[O]c1ccc(O)nn1	[O-]c1ccc(O)nn1	273.8
N#CC=C[CH]C(=O)O	N#CC=C[CH-]C(=O)O	259.4
N#CC=CCC([O])=O	N#CC=CCC(=O)[O-]	385.1
C=CC=C([O])CSC	C=CC=C([O-])CSC	191.4
O=C[C]1CCC(O)C1	O=C[C-]1CCC(O)C1	167.2
[O]C1CCC(C=O)C1	O=CC1CCC([O-])C1	224.8
[CH2]C(=O)CC(Cl)CO	[CH2-]C(=O)CC(Cl)CO	259.0
[CH2]C(=O)C(O)C(F)F	[CH2-]C(=O)C(O)C(F)F	251.6
CC(=O)[C](O)C(F)F	CC(=O)[C-](O)C(F)F	188.9
CC(=O)C([O])C(F)F	CC(=O)C([O-])C(F)F	276.2
C[N]c1cnco1	C[N-]c1cnco1	150.4